## Bond strengths, calculated (gas phase, 298.15 K, machine-learned potential, ±2 kJ/mol)

### CC(C)(C)C1CCC(CCO)C1=O

bond: radicals formed | bond dissociation enthalpy (kJ/mol)
- C-C: methyl radical, [CH3] + C[C](C)C1CCC(CCO)C1=O | 361.0
- C-C: tert-butyl radical, C[C](C)C + O=C1[CH]CCC1CCO | 322.8
- C-C: CC(C)(C)C1CC[CH]C1=O + [CH2]CO | 348.1
- C-C: [CH2]C1CCC(C(C)(C)C)C1=O + [CH2]O | 369.5
- C-O: [CH2]CC1CCC(C(C)(C)C)C1=O + hydroxyl radical, [OH] | 401.6
- C-H: [CH2]C(C)(C)C1CCC(CCO)C1=O + hydrogen atom, [H] | 429.1
- C-H: CC(C)(C)[C]1CCC(CCO)C1=O + hydrogen atom, [H] | 365.2
- C-H: CC(C)(C)C1[CH]CC(CCO)C1=O + hydrogen atom, [H] | 413.6
- C-H: CC(C)(C)C1C[CH]C(CCO)C1=O + hydrogen atom, [H] | 416.1
- C-H: CC(C)(C)C1CC[C](CCO)C1=O + hydrogen atom, [H] | 362.4
- C-H: CC(C)(C)C1CCC([CH]CO)C1=O + hydrogen atom, [H] | 409.5
- C-H: CC(C)(C)C1CCC(C[CH]O)C1=O + hydrogen atom, [H] | 386.6
- O-H: CC(C)(C)C1CCC(CC[O])C1=O + hydrogen atom, [H] | 445.4

### CC(C)C1CCC(C#N)C1=O

- C-C: methyl radical, [CH3] + C[CH]C1CCC(C#N)C1=O | 367.3
- C-C: isopropyl radical, C[CH]C + N#CC1CC[CH]C1=O | 332.8
- C-C: CC(C)C1CC[CH]C1=O + [C]#N | 457.5
- C-H: [CH2]C(C)C1CCC(C#N)C1=O + hydrogen atom, [H] | 424.1
- C-H: C[C](C)C1CCC(C#N)C1=O + hydrogen atom, [H] | 404.2
- C-H: CC(C)[C]1CCC(C#N)C1=O + hydrogen atom, [H] | 364.4
- C-H: CC(C)C1[CH]CC(C#N)C1=O + hydrogen atom, [H] | 413.5
- C-H: CC(C)C1C[CH]C(C#N)C1=O + hydrogen atom, [H] | 419.6
- C-H: CC(C)C1CC[C](C#N)C1=O + hydrogen atom, [H] | 359.0

### CC(C)C1CCCC1=O

- C-C: methyl radical, [CH3] + C[CH]C1CCCC1=O | 365.0
- C-C: isopropyl radical, C[CH]C + O=C1[CH]CCC1 | 332.3
- C-H: [CH2]C(C)C1CCCC1=O + hydrogen atom, [H] | 425.0
- C-H: C[C](C)C1CCCC1=O + hydrogen atom, [H] | 403.7
- C-H: CC(C)[C]1CCCC1=O + hydrogen atom, [H] | 367.4
- C-H: CC(C)C1[CH]CCC1=O + hydrogen atom, [H] | 412.0
- C-H: CC(C)C1C[CH]CC1=O + hydrogen atom, [H] | 412.5
- C-H: CC(C)C1CC[CH]C1=O + hydrogen atom, [H] | 383.5